Enthalpies of homolysis, calculated (isolated molecules, 298.15 K, ±0.5 kcal/mol)

CS(=O)(=O)c1cscc1N:

| bond | radicals formed | enthalpy of homolysis (kcal/mol) |
| --- | --- | --- |
| C-S | methyl radical, [CH3] + Nc1cscc1[S](=O)=O | 73.5 |
| C-S | C[S](=O)=O + Nc1[c]csc1 | 89.4 |
| C-N | CS(=O)(=O)c1[c]csc1 + amino radical, [NH2] | 110.0 |
| C-H | [CH2]S(=O)(=O)c1cscc1N + hydrogen atom, [H] | 104.4 |
| C-H | CS(=O)(=O)c1[c]scc1N + hydrogen atom, [H] | 120.0 |
| C-H | CS(=O)(=O)c1cs[c]c1N + hydrogen atom, [H] | 118.8 |
| N-H | CS(=O)(=O)c1cscc1[NH] + hydrogen atom, [H] | 92.8 |

CC(=O)Nc1ccc2ccc(C(C)=O)cc2n1:

| bond | radicals formed | enthalpy of homolysis (kcal/mol) |
| --- | --- | --- |
| C-C | methyl radical, [CH3] + CC(=O)c1ccc2ccc(N[C]=O)nc2c1 | 88.8 |
| C-N | acetyl radical, C[C]=O + CC(=O)c1ccc2ccc([NH])nc2c1 | 87.4 |
| C-N | CC([NH])=O + CC(=O)c1ccc2cc[c]nc2c1 | 110.4 |
| C-C | CC(=O)Nc1ccc2cc[c]cc2n1 + acetyl radical, C[C]=O | 98.1 |
| C-C | CC(=O)Nc1ccc2ccc([C]=O)cc2n1 + methyl radical, [CH3] | 85.4 |
| C-H | [CH2]C(=O)Nc1ccc2ccc(C(C)=O)cc2n1 + hydrogen atom, [H] | 98.0 |
| N-H | CC(=O)[N]c1ccc2ccc(C(C)=O)cc2n1 + hydrogen atom, [H] | 104.7 |
| C-H | CC(=O)Nc1[c]cc2ccc(C(C)=O)cc2n1 + hydrogen atom, [H] | 114.0 |
| C-H | CC(=O)Nc1c[c]c2ccc(C(C)=O)cc2n1 + hydrogen atom, [H] | 113.0 |
| C-H | CC(=O)Nc1ccc2[c]cc(C(C)=O)cc2n1 + hydrogen atom, [H] | 112.9 |
| C-H | CC(=O)Nc1ccc2c[c]c(C(C)=O)cc2n1 + hydrogen atom, [H] | 113.3 |
| C-H | [CH2]C(=O)c1ccc2ccc(NC(C)=O)nc2c1 + hydrogen atom, [H] | 96.7 |
| C-H | CC(=O)Nc1ccc2ccc(C(C)=O)[c]c2n1 + hydrogen atom, [H] | 113.9 |

CCOc1cnns1:

| bond | radicals formed | enthalpy of homolysis (kcal/mol) |
| --- | --- | --- |
| C-C | methyl radical, [CH3] + [CH2]Oc1cnns1 | 90.6 |
| C-O | ethyl radical, [CH2]C + [O]c1cnns1 | 62.4 |
| C-O | CC[O] + [c]1cnns1 | 103.6 |
| C-H | [CH2]COc1cnns1 + hydrogen atom, [H] | 103.2 |
| C-H | C[CH]Oc1cnns1 + hydrogen atom, [H] | 97.2 |
| C-H | CCOc1[c]nns1 + hydrogen atom, [H] | 116.2 |

CC([SiH3])CO:

| bond | radicals formed | enthalpy of homolysis (kcal/mol) |
| --- | --- | --- |
| C-C | methyl radical, [CH3] + OC[CH][SiH3] | 84.6 |
| C-Si | C[CH]CO + [SiH3] | 82.6 |
| C-C | C[CH][SiH3] + [CH2]O | 81.7 |
| C-O | [CH2]C(C)[SiH3] + hydroxyl radical, [OH] | 91.8 |
| C-H | [CH2]C([SiH3])CO + hydrogen atom, [H] | 98.4 |
| C-H | C[C]([SiH3])CO + hydrogen atom, [H] | 94.9 |
| Si-H | CC([SiH2])CO + hydrogen atom, [H] | 92.5 |
| C-H | CC([SiH3])[CH]O + hydrogen atom, [H] | 94.1 |
| O-H | CC([SiH3])C[O] + hydrogen atom, [H] | 104.8 |

O=CC(O)CC(=O)CCCl:

| bond | radicals formed | enthalpy of homolysis (kcal/mol) |
| --- | --- | --- |
| C-C | formyl radical, [CH]=O + O=C(C[CH]O)CCCl | 79.2 |
| C-O | O=C[CH]CC(=O)CCCl + hydroxyl radical, [OH] | 88.0 |
| C-C | O=C[CH]O + [CH2]C(=O)CCCl | 65.4 |
| C-C | [CH2]C(O)C=O + O=[C]CCCl | 85.5 |
| C-C | O=[C]CC(O)C=O + [CH2]CCl | 84.8 |
| C-C | [CH2]C(=O)CC(O)C=O + [CH2]Cl | 82.5 |
| C-Cl | [CH2]CC(=O)CC(O)C=O + chlorine atom, [Cl] | 84.8 |
| C-H | O=[C]C(O)CC(=O)CCCl + hydrogen atom, [H] | 90.9 |
| C-H | O=C[C](O)CC(=O)CCCl + hydrogen atom, [H] | 79.2 |
| O-H | [O]C(C=O)CC(=O)CCCl + hydrogen atom, [H] | 108.1 |
| C-H | O=CC(O)[CH]C(=O)CCCl + hydrogen atom, [H] | 92.6 |
| C-H | O=CC(O)CC(=O)[CH]CCl + hydrogen atom, [H] | 93.0 |
| C-H | O=CC(O)CC(=O)C[CH]Cl + hydrogen atom, [H] | 98.0 |

CC(=O)NCC#CS(C)(=O)=O:

| bond | radicals formed | enthalpy of homolysis (kcal/mol) |
| --- | --- | --- |
| C-C | methyl radical, [CH3] + CS(=O)(=O)C#CCN[C]=O | 89.7 |
| C-N | acetyl radical, C[C]=O + CS(=O)(=O)C#CC[NH] | 96.8 |
| C-N | CC([NH])=O + [CH2]C#CS(C)(=O)=O | 82.1 |
| C-C | [CH2]NC(C)=O + [C]#CS(C)(=O)=O | 118.3 |
| C-S | [C]#CCNC(C)=O + C[S](=O)=O | 96.7 |
| C-S | CC(=O)NCC#C[S](=O)=O + methyl radical, [CH3] | 74.8 |
| C-H | [CH2]C(=O)NCC#CS(C)(=O)=O + hydrogen atom, [H] | 98.6 |
| N-H | CC(=O)[N]CC#CS(C)(=O)=O + hydrogen atom, [H] | 108.8 |
| C-H | CC(=O)N[CH]C#CS(C)(=O)=O + hydrogen atom, [H] | 81.1 |
| C-H | [CH2]S(=O)(=O)C#CCNC(C)=O + hydrogen atom, [H] | 104.6 |

CCc1ccc2ccc(C=O)cc2n1:

| bond | radicals formed | enthalpy of homolysis (kcal/mol) |
| --- | --- | --- |
| C-C | methyl radical, [CH3] + [CH2]c1ccc2ccc(C=O)cc2n1 | 78.7 |
| C-C | ethyl radical, [CH2]C + O=Cc1ccc2cc[c]nc2c1 | 98.6 |
| C-C | CCc1ccc2cc[c]cc2n1 + formyl radical, [CH]=O | 99.5 |
| C-H | [CH2]Cc1ccc2ccc(C=O)cc2n1 + hydrogen atom, [H] | 101.7 |
| C-H | C[CH]c1ccc2ccc(C=O)cc2n1 + hydrogen atom, [H] | 86.8 |
| C-H | CCc1[c]cc2ccc(C=O)cc2n1 + hydrogen atom, [H] | 112.8 |
| C-H | CCc1c[c]c2ccc(C=O)cc2n1 + hydrogen atom, [H] | 112.5 |
| C-H | CCc1ccc2[c]cc(C=O)cc2n1 + hydrogen atom, [H] | 112.8 |
| C-H | CCc1ccc2c[c]c(C=O)cc2n1 + hydrogen atom, [H] | 115.0 |
| C-H | CCc1ccc2ccc([C]=O)cc2n1 + hydrogen atom, [H] | 91.3 |
| C-H | CCc1ccc2ccc(C=O)[c]c2n1 + hydrogen atom, [H] | 115.6 |

fluoromethylcyclobutane, FCC1CCC1:

| bond | radicals formed | enthalpy of homolysis (kcal/mol) |
| --- | --- | --- |
| C-F | fluorine atom, [F] + [CH2]C1CCC1 | 112.2 |
| C-C | [CH2]F + [CH]1CCC1 | 92.9 |
| C-H | F[CH]C1CCC1 + hydrogen atom, [H] | 98.4 |
| C-H | FC[C]1CCC1 + hydrogen atom, [H] | 99.1 |
| C-H | FCC1[CH]CC1 + hydrogen atom, [H] | 100.6 |
| C-H | FCC1C[CH]C1 + hydrogen atom, [H] | 100.1 |